Tautomeric equilibria (calculated, gas phase, 298.15 K, ±0.5 kcal/mol)

| tautomer A | tautomer B | ΔH (A to B) (kcal/mol) | ΔG (A to B) (kcal/mol) |
| --- | --- | --- | --- |
| O=[N+]([O-])C=CC=Cc1ccncc1 | [O-][N+](O)=C=CC=Cc1ccncc1 | 39.2 | 38.5 |
| SC=CC=Cc1ccco1 | S=CCC=Cc1ccco1 | 6.8 | 6.9 |
| C=CC=NC(N)=O | C=CC=NC(=N)O | 15.0 | 15.5 |
| CC#CN=CC=CCC(=O)O | CC#CN=CCC=CC(=O)O | 3.7 | 3.7 |
| CC#CN=CC=CCC(=O)O | CC#CN=CC=CC=C(O)O | 20.0 | 19.9 |
| CC#CN=CC=CCC(=O)O | CC#CNC=CC=CC(=O)O | -0.5 | -0.5 |
| CC(=O)C=CC=N | C=C(O)C=CC=N | 9.3 | 9.9 |
| CC(=O)C=CC=NC#N | C=C(O)C=CC=NC#N | 7.2 | 7.9 |